Conformers of O=C(c1cccs1)[C@@H]1CCCNC1 (calculated, isolated molecules, atoms numbered as in the SMILES, hydrogens last, ±0.1 kcal/mol):

| conformer | shape | ΔE (kcal/mol) |
| --- | --- | --- |
| 1 | O1-C2-C3-C4 176°; O1-C2-C8-C9 103°; C2 on C8 axial | 0.00 |
| 2 | O1-C2-C3-C4 -179°; O1-C2-C8-C9 26°; C2 on C8 equatorial | 0.38 |
| 3 | O1-C2-C3-C4 -180°; O1-C2-C8-C9 84°; C2 on C8 equatorial | 0.68 |
| 4 | O1-C2-C3-C4 -2°; O1-C2-C8-C9 91°; C2 on C8 equatorial | 1.12 |
| 5 | O1-C2-C3-C4 5°; O1-C2-C8-C9 28°; C2 on C8 axial | 1.54 |